Vibrations of CCc1csc(C2CC2)n1, C8H11NS, computed (isolated molecules, harmonic)

Vibrational wavenumbers, cm⁻¹: 40, 65, 111, 143, 184, 222, 322, 343, 361, 376, 554, 580, 615, 697, 730, 745, 794, 808, 831, 866, 905, 914, 943, 1011, 1060, 1079, 1090, 1097, 1108, 1124, 1135, 1169, 1212, 1227, 1280, 1352, 1366, 1411, 1422, 1463, 1486, 1503, 1506, 1513, 1534, 1574, 3043, 3046, 3091, 3120, 3131, 3150, 3153, 3188, 3243, 3255, 3255
Zero-point energy: 458 kJ/mol
Entropy at 298.15 K (vibrations below 60 cm^-1 counted as 60): 415.2 J/(mol K)
Rotational constants (GHz): 1.690, 0.858, 0.619